Geometry and vibrations of CC(C)(C)COC(=O)C(O)O, C7H14O4 (calculated, isolated molecules, Å, at the energy minimum):

25
C7H14O4
H 0.168 -1.891 1.045
C 2.056 -1.741 -0.956
O -0.766 0.717 -0.748
C 0.045 -0.374 -1.235
H 0.366 -0.066 -2.229
H -3.919 0.417 0.990
H 1.466 -2.656 -1.015
O -1.771 1.910 1.645
C 2.099 0.662 -0.264
O -3.868 1.363 0.797
H 0.230 -0.197 1.546
C -1.884 0.403 -0.109
C -2.546 1.635 0.501
O -2.350 -0.700 0.026
H 2.446 0.953 -1.257
C 1.250 -0.604 -0.332
H 2.940 -1.948 -0.353
C 0.795 -1.000 1.071
H 1.664 -1.209 1.695
H -0.573 -1.267 -1.305
H -2.215 2.616 2.121
H 2.389 -1.482 -1.962
H -2.527 2.475 -0.192
H 1.531 1.489 0.158
H 2.975 0.493 0.364

Harmonic vibrations (cm^-1): 43, 53, 66, 90, 200, 218, 237, 245, 271, 285, 290, 311, 324, 363, 381, 407, 440, 478, 550, 601, 695, 760, 800, 898, 930, 953, 958, 966, 971, 1011, 1059, 1070, 1093, 1141, 1224, 1252, 1260, 1286, 1309, 1326, 1348, 1401, 1403, 1408, 1409, 1437, 1486, 1490, 1496, 1497, 1513, 1517, 1521, 1530, 1799, 3026, 3029, 3033, 3072, 3083, 3101, 3104, 3108, 3111, 3115, 3122, 3136, 3743, 3833
Zero-point energy: 5.808 eV
Entropy at 298.15 K (vibrations below 60 cm^-1 counted as 60): 465.3 J/(mol K)
Rotational constants (GHz): 2.263, 0.598, 0.559